# Calculated conformers of CCCOCOCCOC (isolated molecules, atoms numbered as in the SMILES, hydrogens last, machine-learned potential, ±0.1 kcal/mol)

| conformer | shape | relative energy (kcal/mol) |
| --- | --- | --- |
| 1 | C1-C2-C3-O4 -62°; C2-C3-O4-C5 179°; C3-O4-C5-O6 68°; O4-C5-O6-C7 68°; C5-O6-C7-C8 -179° | 0.00 |
| 2 | C1-C2-C3-O4 -177°; C2-C3-O4-C5 180°; C3-O4-C5-O6 67°; O4-C5-O6-C7 67°; C5-O6-C7-C8 -178° | 0.40 |
| 3 | C1-C2-C3-O4 -179°; C2-C3-O4-C5 -176°; C3-O4-C5-O6 69°; O4-C5-O6-C7 71°; C5-O6-C7-C8 -86° | 0.58 |
| 4 | C1-C2-C3-O4 60°; C2-C3-O4-C5 84°; C3-O4-C5-O6 69°; O4-C5-O6-C7 64°; C5-O6-C7-C8 173° | 1.05 |
| 5 | C1-C2-C3-O4 -64°; C2-C3-O4-C5 176°; C3-O4-C5-O6 -68°; O4-C5-O6-C7 -65°; C5-O6-C7-C8 -179° | 1.08 |